**Calculated reaction enthalpies from bond strengths (isolated molecules, 298.15 K, bond dissociation enthalpies in kcal/mol, from a machine-learned potential, ±0.5 kcal/mol)**

C#Cc1nc(C2CC2)co1 + C (methane) → C#Cc1nc(C)co1 + C1CC1 (cyclopropane); broken C-C in C#Cc1nc(C2CC2)co1 120.0, C-H in C (methane) 104.7; formed C-C in C#Cc1nc(C)co1 112.0, C-H in C1CC1 (cyclopropane) 108.7; ΔH 224.7 - 220.7 = 4.0 kcal/mol

C#Cc1nc(Cl)co1 + ClCl (chlorine) → C#Cc1nc(Cl)c(Cl)o1 + Cl (hydrogen chloride); broken C-H in C#Cc1nc(Cl)co1 123.0, Cl-Cl in ClCl (chlorine) 57.8; formed C-Cl in C#Cc1nc(Cl)c(Cl)o1 102.4, H-Cl in Cl (hydrogen chloride) 103.0; ΔH 180.8 - 205.4 = -24.6 kcal/mol